Computed bond dissociation enthalpies (isolated molecules, 298.15 K, machine-learned potential, ±2 kJ/mol)

**CCc1cc(C#N)on1**

bond	radicals formed	bond dissociation enthalpy (kJ/mol)
C-C	methyl radical ([CH3]) + [CH2]c1cc(C#N)on1	342
C-C	ethyl radical ([CH2]C) + N#Cc1c[c]no1	462
C-C	CCc1c[c]on1 + [C]#N	561
C-H	[CH2]Cc1cc(C#N)on1 + hydrogen atom ([H])	427
C-H	C[CH]c1cc(C#N)on1 + hydrogen atom ([H])	377
C-H	CCc1[c]c(C#N)on1 + hydrogen atom ([H])	510

**CSC=CCSC**

bond	radicals formed	bond dissociation enthalpy (kJ/mol)
C-S	methyl radical ([CH3]) + CSCC=C[S]	277
C-S	C[S] + [CH]=CCSC	359
C-C	[CH]=CSC + [CH2]SC	397
C-S	[CH2]C=CSC + C[S]	236
C-S	CSC=CC[S] + methyl radical ([CH3])	314
C-H	[CH2]SC=CCSC + hydrogen atom ([H])	393
C-H	CS[C]=CCSC + hydrogen atom ([H])	431
C-H	CSC=[C]CSC + hydrogen atom ([H])	456
C-H	CS[CH]C=CSC + hydrogen atom ([H])	337
C-H	[CH2]SCC=CSC + hydrogen atom ([H])	394

**NC1CCN(F)C(=O)C1**

bond	radicals formed	bond dissociation enthalpy (kJ/mol)
C-N	amino radical ([NH2]) + O=C1C[CH]CCN1F	364
F-N	NC1CC[N]C(=O)C1 + fluorine atom ([F])	301
N-H	[NH]C1CCN(F)C(=O)C1 + hydrogen atom ([H])	425
C-H	N[C]1CCN(F)C(=O)C1 + hydrogen atom ([H])	383
C-H	NC1[CH]CN(F)C(=O)C1 + hydrogen atom ([H])	428
C-H	NC1C[CH]N(F)C(=O)C1 + hydrogen atom ([H])	400
C-H	NC1[CH]C(=O)N(F)CC1 + hydrogen atom ([H])	403

**CCCC=CCCN**

bond	radicals formed	bond dissociation enthalpy (kJ/mol)
C-C	methyl radical ([CH3]) + [CH2]CC=CCCN	375
C-C	ethyl radical ([CH2]C) + [CH2]C=CCCN	311
C-C	[CH2]CC + [CH]=CCCN	422
C-C	[CH]=CCCC + [CH2]CN	426
C-C	[CH2]C=CCCC + [CH2]N	285
C-N	[CH2]CC=CCCC + amino radical ([NH2])	362
C-H	[CH2]CCC=CCCN + hydrogen atom ([H])	425
C-H	C[CH]CC=CCCN + hydrogen atom ([H])	414
C-H	CC[CH]C=CCCN + hydrogen atom ([H])	356
C-H	CCC[C]=CCCN + hydrogen atom ([H])	453
C-H	CCCC=[C]CCN + hydrogen atom ([H])	453
C-H	CCCC=C[CH]CN + hydrogen atom ([H])	362
C-H	CCCC=CC[CH]N + hydrogen atom ([H])	389
N-H	CCCC=CCC[NH] + hydrogen atom ([H])	420

**COCC(=N)OC(C)=O**

bond	radicals formed	bond dissociation enthalpy (kJ/mol)
C-O	methyl radical ([CH3]) + CC(=O)OC(=N)C[O]	351
C-O	methoxy radical (C[O]) + [CH2]C(=N)OC(C)=O	322
C-C	[CH2]OC + CC(=O)O[C]=N	373
C-O	COC[C]=N + CC([O])=O	383
C-O	COCC(=N)[O] + acetyl radical (C[C]=O)	359
C-C	COCC(=N)O[C]=O + methyl radical ([CH3])	385
C-H	[CH2]OCC(=N)OC(C)=O + hydrogen atom ([H])	406
C-H	CO[CH]C(=N)OC(C)=O + hydrogen atom ([H])	359
N-H	COCC(=[N])OC(C)=O + hydrogen atom ([H])	412
C-H	[CH2]C(=O)OC(=N)COC + hydrogen atom ([H])	414

**COC(=O)n1cnnn1**

bond	radicals formed	bond dissociation enthalpy (kJ/mol)
C-O	methyl radical ([CH3]) + [O]C(=O)n1cnnn1	387
C-O	methoxy radical (C[O]) + O=[C]n1cnnn1	434
C-N	CO[C]=O + C1=NN=N[N]1	419
C-H	[CH2]OC(=O)n1cnnn1 + hydrogen atom ([H])	422
C-H	COC(=O)n1[c]nnn1 + hydrogen atom ([H])	511

**CP(C)C1C=COC=C1**

bond	radicals formed	bond dissociation enthalpy (kJ/mol)
C-P	methyl radical ([CH3]) + C[P]C1C=COC=C1	310
C-P	C[P]C + [CH]1C=COC=C1	200
C-H	[CH2]P(C)C1C=COC=C1 + hydrogen atom ([H])	405
C-H	CP(C)[C]1C=COC=C1 + hydrogen atom ([H])	307
C-H	CP(C)C1[C]=COC=C1 + hydrogen atom ([H])	472
C-H	CP(C)C1C=[C]OC=C1 + hydrogen atom ([H])	473

**C=NC(C)=O**

bond	radicals formed	bond dissociation enthalpy (kJ/mol)
C-N	C=[N] + acetyl radical (C[C]=O)	308
C-C	C=N[C]=O + methyl radical ([CH3])	297
C-H	[CH]=NC(C)=O + hydrogen atom ([H])	410
C-H	[CH2]C(=O)N=C + hydrogen atom ([H])	405